Calculated positions (Å) and forces (eV/Å, ±0.009), distorted molecules. Atoms in the order of the SMILES, hydrogens last

# CCC(=N)C(=O)OC

Energy above the relaxed shape: 0.957 eV

Positions:
C1 -1.975 -1.652 0.924
C2 -0.958 -0.935 0.021
C3 -0.081 0.014 0.945
N4 -0.223 0.198 2.145
C5 0.900 0.829 0.111
O6 1.623 1.588 0.681
O7 0.914 0.617 -1.202
C8 1.836 1.356 -1.968
H9 -2.526 -2.365 0.278
H10 -1.434 -2.274 1.622
H11 -2.625 -0.955 1.521
H12 -0.412 -1.585 -0.439
H13 -1.534 -0.282 -0.726
H14 0.383 0.913 2.416
H15 1.690 2.382 -1.844
H16 2.873 1.099 -1.587
H17 1.674 0.992 -2.968

Forces:
C1 -0.283 -0.163 -0.493
C2 -4.167 5.256 4.405
C3 -1.007 -1.494 -6.022
N4 -1.611 -1.076 2.050
C5 0.128 -0.163 0.734
O6 1.025 1.136 0.132
O7 -1.274 -0.760 0.583
C8 2.032 -1.790 0.706
H9 -0.253 0.595 0.533
H10 0.115 -0.050 0.383
H11 0.540 -0.763 -0.871
H12 3.391 -3.639 -2.926
H13 1.107 -0.806 0.939
H14 1.452 1.502 0.902
H15 -0.316 1.601 -0.007
H16 -1.063 0.387 -0.713
H17 0.182 0.228 -0.332

# CC#CC(O)(O)CSC

Energy above the relaxed shape: 0.361 eV

Positions:
C1 2.130 -1.915 -2.716
C2 1.209 -1.407 -1.740
C3 0.417 -0.971 -0.874
C4 -0.466 -0.396 0.100
O5 -1.700 -1.000 -0.035
O6 0.055 -0.583 1.411
C7 -0.583 1.092 -0.054
S8 -1.862 1.919 0.872
C9 -1.039 2.129 2.505
H10 1.993 -1.426 -3.680
H11 3.180 -1.813 -2.359
H12 1.959 -2.969 -2.851
H13 -2.340 -0.445 0.499
H14 0.088 -1.535 1.542
H15 -0.788 1.318 -1.150
H16 0.419 1.593 0.150
H17 -0.837 1.129 2.925
H18 -0.140 2.673 2.393
H19 -1.705 2.664 3.118

Forces:
C1 1.108 -0.106 -0.106
C2 -3.060 1.850 3.434
C3 3.341 -1.795 -3.771
C4 -0.412 0.172 1.311
O5 -1.483 0.275 0.687
O6 -0.052 -0.220 0.035
C7 1.576 2.032 -1.862
S8 0.042 0.088 0.702
C9 -0.299 -1.951 -0.864
H10 0.175 0.037 0.089
H11 -0.714 0.119 -0.390
H12 -0.078 -0.476 -0.161
H13 0.915 -0.717 -0.722
H14 0.051 -0.030 0.085
H15 0.069 -0.326 1.319
H16 -1.186 -0.712 -0.123
H17 -0.061 0.589 -0.150
H18 0.952 0.548 -0.221
H19 -0.879 0.625 0.707